## Tautomeric equilibria (computed, isolated molecules, 298.15 K, from a machine-learned potential, ±0.016 eV)

tautomer A: tautomer B, ΔH (A to B) (eV), ΔG (A to B) (eV)
COC(O)=C(N)CN: COC(=O)C(N)CN, -1.005, -1.007
COC(O)C(N)=CN: COC(=O)C(N)CN, -0.850, -0.846
COC(O)C(N)C=N: COC(=O)C(N)CN, -0.862, -0.877
COC(O)C(=N)CN: COC(=O)C(N)CN, -0.782, -0.795